Calculated conformers (gas phase, atoms numbered as in the SMILES, hydrogens last, from a machine-learned potential, ±0.004 eV)

**CC#Cc1ccc(C(N)=O)[nH]1**

{"conformer": "1", "shape": "C6-C7-C8-N9 1°; C7-C8-N9-H17 -175°", "relative_energy_ev": 0.000}
{"conformer": "2", "shape": "C6-C7-C8-N9 162°; C7-C8-N9-H17 -35°", "relative_energy_ev": 0.193}

**CC(=O)CC(=O)/C=C(\O)C#N**

{"conformer": "1", "shape": "C1-C2-C4-C5 86°; C2-C4-C5-O6 -105°; C4-C5-C7-C8 -179°; C7-C8-O9-H18 1°; hydrogen bond O9-H···O6 1.68 Å", "relative_energy_ev": 0.000}
{"conformer": "2", "shape": "C1-C2-C4-C5 90°; C2-C4-C5-O6 -103°; C4-C5-C7-C8 -179°; C7-C8-O9-H18 1°; hydrogen bond O9-H···O6 1.68 Å", "relative_energy_ev": 0.001}
{"conformer": "3", "shape": "C1-C2-C4-C5 -165°; C2-C4-C5-O6 111°; C4-C5-C7-C8 -179°; C7-C8-O9-H18 -1°; hydrogen bond O9-H···O6 1.69 Å", "relative_energy_ev": 0.024}
{"conformer": "4", "shape": "C1-C2-C4-C5 76°; C2-C4-C5-O6 -3°; C4-C5-C7-C8 -180°; C7-C8-O9-H18 0°; hydrogen bond O9-H···O6 1.69 Å", "relative_energy_ev": 0.039}

**CC(=O)N/C=N/O**

{"conformer": "1", "shape": "C1-C2-N4-C5 180°; C2-N4-C5-N6 180°; C5-N6-O7-H13 180°", "relative_energy_ev": 0.000}
{"conformer": "2", "shape": "C1-C2-N4-C5 0°; C2-N4-C5-N6 -180°; C5-N6-O7-H13 -180°", "relative_energy_ev": 0.065}
{"conformer": "3", "shape": "C1-C2-N4-C5 0°; C2-N4-C5-N6 0°; C5-N6-O7-H13 179°", "relative_energy_ev": 0.144}
{"conformer": "4", "shape": "C1-C2-N4-C5 177°; C2-N4-C5-N6 0°; C5-N6-O7-H13 -179°", "relative_energy_ev": 0.297}

**CSCNCSC**

{"conformer": "1", "shape": "C1-S2-C3-N4 -66°; S2-C3-N4-C5 -179°; C3-N4-C5-S6 58°; N4-C5-S6-C7 64°", "relative_energy_ev": 0.000}
{"conformer": "2", "shape": "C1-S2-C3-N4 63°; S2-C3-N4-C5 76°; C3-N4-C5-S6 -179°; N4-C5-S6-C7 67°", "relative_energy_ev": 0.037}
{"conformer": "3", "shape": "C1-S2-C3-N4 -66°; S2-C3-N4-C5 -178°; C3-N4-C5-S6 179°; N4-C5-S6-C7 65°", "relative_energy_ev": 0.051}
{"conformer": "4", "shape": "C1-S2-C3-N4 174°; S2-C3-N4-C5 -66°; C3-N4-C5-S6 -73°; N4-C5-S6-C7 -64°", "relative_energy_ev": 0.058}
{"conformer": "5", "shape": "C1-S2-C3-N4 -179°; S2-C3-N4-C5 -63°; C3-N4-C5-S6 -175°; N4-C5-S6-C7 65°", "relative_energy_ev": 0.073}

**Nc1cccc(CB(O)O)c1**

{"conformer": "1", "shape": "H12-N1-C2-C3 -26°; C5-C6-C7-B8 75°; C6-C7-B8-O9 -11°; C7-B8-O9-H19 1°; C7-B8-O10-H20 179°", "relative_energy_ev": 0.000}
{"conformer": "2", "shape": "H12-N1-C2-C3 26°; C5-C6-C7-B8 -88°; C6-C7-B8-O9 0°; C7-B8-O9-H19 1°; C7-B8-O10-H20 -180°", "relative_energy_ev": 0.006}
{"conformer": "3", "shape": "H12-N1-C2-C3 26°; C5-C6-C7-B8 -96°; C6-C7-B8-O9 -6°; C7-B8-O9-H19 1°; C7-B8-O10-H20 -1°", "relative_energy_ev": 0.098}

**N#CNS(=O)(=O)c1ccc(/C=N\O)cc1**

{"conformer": "1", "shape": "C2-N3-S4-O5 52°; N3-S4-C7-C8 84°; C9-C10-C11-N12 179°; C11-N12-O13-H20 -180°", "relative_energy_ev": 0.000}
{"conformer": "2", "shape": "C2-N3-S4-O5 -52°; N3-S4-C7-C8 -86°; C9-C10-C11-N12 175°; C11-N12-O13-H20 -179°", "relative_energy_ev": 0.001}
{"conformer": "3", "shape": "C2-N3-S4-O5 179°; N3-S4-C7-C8 97°; C9-C10-C11-N12 5°; C11-N12-O13-H20 179°", "relative_energy_ev": 0.001}
{"conformer": "4", "shape": "C2-N3-S4-O5 -50°; N3-S4-C7-C8 96°; C9-C10-C11-N12 178°; C11-N12-O13-H20 -180°", "relative_energy_ev": 0.007}